## Dissociation curves (calculated, gas phase, molecules kept rigid in the shapes that they have in contact, zero with the same shapes far apart, from a machine-learned potential, ±0.1 kcal/mol)

### ClC/C=C/CCl and bromomethane (CBr), C···Br

distance (Å),energy (kcal/mol)
3.27,-3.1
3.47,-4.6
3.67,-5.0
3.87,-4.8
4.07,-4.3
4.37,-3.4
4.67,-2.7
5.17,-1.7
5.67,-1.1
6.67,-0.5
7.67,-0.3
9.67,-0.1

### [SiH3]c1ccon1 and aniline (Nc1ccccc1), Si···C

distance (Å),energy (kcal/mol)
3.11,-4.3
3.31,-6.8
3.51,-7.4
3.71,-7.1
3.91,-6.3
4.21,-5.0
4.51,-3.8
5.01,-2.4
5.51,-1.5
6.51,-0.7
7.51,-0.4
9.51,-0.1

### acetonitrile (CC#N) and neopentane (CC(C)(C)C), C···C

distance (Å),energy (kcal/mol)
3.42,-1.1
3.62,-1.9
3.82,-2.1
4.02,-2.0
4.22,-1.8
4.52,-1.4
4.82,-1.0
5.32,-0.6
5.82,-0.4
6.82,-0.2
7.82,-0.1
9.82,0.0

### CSC(=O)CN and hydrogen sulfide (S), O···S

distance (Å),energy (kcal/mol)
3.09,-1.7
3.29,-3.4
3.49,-3.8
3.69,-3.6
3.89,-3.1
4.19,-2.3
4.49,-1.7
4.99,-0.9
5.49,-0.5
6.49,-0.2
7.49,-0.1
9.49,0.0

### C=CCC(=O)Cl and chlorobenzene (Clc1ccccc1), Cl···C

distance (Å),energy (kcal/mol)
3.26,-2.9
3.46,-5.1
3.66,-5.7
3.86,-5.4
4.06,-4.7
4.36,-3.7
4.66,-2.8
5.16,-1.7
5.66,-1.1
6.66,-0.4
7.66,-0.2
9.66,-0.1

### guanidinium (NC(N)=[NH2+]) and ethylene glycol (OCCO), H···O

distance (Å),energy (kcal/mol)
1.53,-17.6
1.73,-22.3
1.93,-23.4
2.13,-22.8
2.33,-21.2
2.63,-18.4
2.93,-15.6
3.43,-11.7
3.93,-8.9
4.93,-5.5
5.93,-3.7
7.93,-2.0